## Computed conformers (gas phase, atoms numbered as in the SMILES, hydrogens last, ±0.004 eV)

### O=C(Nc1ccnc(C(F)(F)F)n1)N[C@H]1C[C@H]2CCC[C@H]21

conformer: shape | energy above the lowest (eV)
1: O1-C2-N3-C4 174°; C2-N3-C4-C5 -176°; N7-C8-C9-F10 20°; O1-C2-N14-C15 -7°; C2-N14-C15-C16 178°; hydrogen bond N14-H···N13 1.94 Å | 0.000
2: O1-C2-N3-C4 -177°; C2-N3-C4-C5 179°; N7-C8-C9-F10 -2°; O1-C2-N14-C15 4°; C2-N14-C15-C16 86°; hydrogen bond N14-H···N13 1.96 Å | 0.017
3: O1-C2-N3-C4 176°; C2-N3-C4-C5 -178°; N7-C8-C9-F10 1°; O1-C2-N14-C15 -4°; C2-N14-C15-C16 149°; hydrogen bond N14-H···N13 1.92 Å | 0.105
4: O1-C2-N3-C4 2°; C2-N3-C4-C5 1°; N7-C8-C9-F10 159°; O1-C2-N14-C15 -180°; C2-N14-C15-C16 -178° | 0.126
5: O1-C2-N3-C4 -178°; C2-N3-C4-C5 177°; N7-C8-C9-F10 -148°; O1-C2-N14-C15 2°; C2-N14-C15-C16 -38°; hydrogen bond N14-H···N13 1.92 Å | 0.135

### O=C(Nc1ccnc(/C=N/O)n1)c1cnc(Cl)c2c1OCC2

1: O1-C2-N3-C4 1°; C2-N3-C4-C5 -1°; N7-C8-C9-N10 179°; C9-N10-O11-H27 180°; O1-C2-C13-C14 -1° | 0.000
2: O1-C2-N3-C4 -1°; C2-N3-C4-C5 1°; N7-C8-C9-N10 0°; C9-N10-O11-H27 180°; O1-C2-C13-C14 1° | 0.028
3: O1-C2-N3-C4 -3°; C2-N3-C4-C5 -3°; N7-C8-C9-N10 178°; C9-N10-O11-H27 180°; O1-C2-C13-C14 140° | 0.223
4: O1-C2-N3-C4 159°; C2-N3-C4-C5 179°; N7-C8-C9-N10 -169°; C9-N10-O11-H27 178°; O1-C2-C13-C14 -46° | 0.242
5: O1-C2-N3-C4 -2°; C2-N3-C4-C5 -4°; N7-C8-C9-N10 1°; C9-N10-O11-H27 -180°; O1-C2-C13-C14 139° | 0.254